Calculated reaction enthalpies from bond strengths (isolated molecules, 298.15 K, bond dissociation enthalpies in kJ/mol, machine-learned potential, ±3 kJ/mol):

COc1ccc(CC(=O)OC(=O)CS)cc1 + C → COC(=O)Cc1ccc(OC)cc1 + O=CCS: ΔH 77 kJ/mol
  broken: O-C in COc1ccc(CC(=O)OC(=O)CS)cc1 379, C-H in C 438
  formed: O-C in COC(=O)Cc1ccc(OC)cc1 365, C-H in O=CCS 375

CS(=O)(=O)CC(=O)OC(=O)CCCl + C → CCCC(=O)OC(=O)CS(C)(=O)=O + Cl: ΔH -19 kJ/mol
  broken: C-Cl in CS(=O)(=O)CC(=O)OC(=O)CCCl 355, C-H in C 438
  formed: C-C in CCCC(=O)OC(=O)CS(C)(=O)=O 381, Cl-H in Cl 431

Cc1ccc(CC(=O)OC(=O)CC(C)C)cc1 + C → COC(=O)Cc1ccc(C)cc1 + CC(C)CC=O: ΔH 85 kJ/mol
  broken: O-C in Cc1ccc(CC(=O)OC(=O)CC(C)C)cc1 384, C-H in C 438
  formed: O-C in COC(=O)Cc1ccc(C)cc1 365, C-H in CC(C)CC=O 372

Cc1ccc(CC(=O)OC(=O)CC(F)F)cc1 + Br → Cc1ccc(CC(=O)OC(=O)CBr)cc1 + FCF: ΔH 58 kJ/mol
  broken: C-C in Cc1ccc(CC(=O)OC(=O)CC(F)F)cc1 379, Br-H in Br 365
  formed: C-Br in Cc1ccc(CC(=O)OC(=O)CBr)cc1 261, C-H in FCF 425